Calculated electron affinities of radicals (gas phase, 298.15 K, ±0.4 kcal/mol)

{"radical": "[S]C=COCCCl", "anion": "[S-]C=COCCCl", "electron_affinity_kcal_per_mol": 46.1}